Electron affinities of radicals, calculated (gas phase, 298.15 K, ±0.6 kcal/mol)

| radical | anion | electron affinity (kcal/mol) |
| --- | --- | --- |
| CC(C)(CC[O])Cc1ccccc1 | CC(C)(CC[O-])Cc1ccccc1 | 48.2 |
| [C]#Cc1ccc2cccc(F)c2c1 | [C-]#Cc1ccc2cccc(F)c2c1 | 77.3 |